Calculated enthalpies of isomers (isolated molecules, 298.15 K)

**C7H10O3 (±0.009 eV)**

isomer             relative enthalpy (eV)
CC/C=C/C(=O)OCC=O  0.000
CC/C=C\C(=O)OCC=O  0.081

**C10H12FNO (±0.02 eV)**

isomer                          relative enthalpy (eV)
Nc1ccc(C/C(O)=C/CF)cc1          0.000
CN(C)CC(=O)c1ccc(F)cc1          0.232
Nc1ccc([C@@H](O)/C=C/CF)cc1     0.299
N[C@@H](Cc1ccc(F)cc1)[C@H]1CO1  0.844

**C10H10N4S (±0.03 eV)**

isomer                      relative enthalpy (eV)
Cc1nsc(/C=C/c2cc(N)ccn2)n1  0.000
C=Cc1cncnc1SCc1ncc[nH]1     0.644
c1ncc2nnc3c(c2n1)CCCCS3     1.148
C#Cc1ccn(CCCc2ncns2)n1      2.295

**C4H5NOS (±0.014 eV)**

isomer             relative enthalpy (eV)
CSC(=O)CC#N        0.000
OCc1cscn1          0.062
CSc1cocn1          0.413
C=C[C@@H](S)N=C=O  0.472
S=C=NC[C@@H]1CO1   1.442

**C5H8O3S (±0.008 eV)**

isomer                    relative enthalpy (eV)
O=C1OC[C@@H](S)[C@@H]1CO  0.000
O=C1OC[C@@H](S)[C@H]1CO   0.056

**C11H19NOSi (±0.03 eV)**

isomer                                   relative enthalpy (eV)
C[Si](C)(C)C[C@@H](O)c1ccc(N)cc1         0.000
CC(=O)N[C@H]1C=C[C@@H]([Si](C)(C)C)C=C1  0.418